Computed reaction energies (isolated molecules, 298.15 K, ±3 kJ/mol)

reaction: type, reaction enthalpy (kJ/mol)
- CC(=O)C1CCN(C(C)C)CC1 + ClCl (chlorine) ⇌ CC(=O)C1CCN(C(C)C)C(Cl)C1 + Cl (hydrogen chloride): chlorination of a saturated carbon, -155
- CC(=O)C1CCN(C(C)C)CC1 + O (water) ⇌ CC(C)N1CCC(C(C)(O)O)CC1: hydration of the carbonyl group, -22
- CC(=O)C1CCN(C(C)C)CC1 + [H][H] (hydrogen) ⇌ CC(O)C1CCN(C(C)C)CC1: hydrogenation of the C=O bond, -57
- CC(=O)C1CCN(C(C)C)CC1 + CO (methanol) ⇌ COC(C)(O)C1CCN(C(C)C)CC1: addition of methanol to the carbonyl group, -35
- CC(=O)C1CCN(C(C)C)CC1 + NO (hydroxylamine) ⇌ CC(=NO)C1CCN(C(C)C)CC1 + O (water): oxime formation, -45
- CC(=O)C1CCN(C(C)C)CC1 + CN (methylamine) ⇌ CN=C(C)C1CCN(C(C)C)CC1 + O (water): imine formation with methylamine, -1
- CC(=O)C1CCN(C(C)C)CC1 + C#N (hydrogen cyanide) ⇌ CC(C)N1CCC(C(C)(O)C#N)CC1: addition of hydrogen cyanide to the carbonyl group, -47
- CC(=O)C1CCN(C(C)C)CC1 + C (methane) ⇌ CC (ethane) + CC(C)N1CCC(C=O)CC1: exchange of groups with methane, 39